## Computed conformers (gas phase, atoms numbered as in the SMILES, hydrogens last, from a machine-learned potential, ±0.004 eV)

### O=C1CC[C@@H](Cl)C[C@H]1CO

conformer,shape,relative energy (eV)
1,C7-C8-C9-O10 -175°; C8-C9-O10-H21 -67°; hydrogen bond O10-H···O1 2.14 Å,0.000
2,C7-C8-C9-O10 62°; C8-C9-O10-H21 69°; hydrogen bond O10-H···O1 2.18 Å,0.008
3,C7-C8-C9-O10 -61°; C8-C9-O10-H21 180°,0.098
4,C7-C8-C9-O10 -59°; C8-C9-O10-H21 -81°,0.137

### F[C@@H]([SiH3])CC(F)(F)F

conformer,shape,relative energy (eV)
1,F1-C2-C4-C5 71°; C2-C4-C5-F6 176°,0.000
2,F1-C2-C4-C5 174°; C2-C4-C5-F6 65°,0.012

### O=C(/C=C(\O)c1ccccc1)CCCO

conformer,shape,relative energy (eV)
1,O1-C2-C3-C4 0°; C3-C4-O5-H17 0°; C3-C4-C6-C7 -162°; O1-C2-C12-C13 -5°; C2-C12-C13-C14 -83°; hydrogen bond O5-H···O1 1.64 Å; hydrogen bond O15-H···O1 2.11 Å,0.000
2,O1-C2-C3-C4 1°; C3-C4-O5-H17 0°; C3-C4-C6-C7 163°; O1-C2-C12-C13 -22°; C2-C12-C13-C14 -67°; hydrogen bond O5-H···O1 1.62 Å,0.026
3,O1-C2-C3-C4 0°; C3-C4-O5-H17 -1°; C3-C4-C6-C7 -163°; O1-C2-C12-C13 81°; C2-C12-C13-C14 63°; hydrogen bond O5-H···O1 1.61 Å,0.044
4,O1-C2-C3-C4 1°; C3-C4-O5-H17 0°; C3-C4-C6-C7 162°; O1-C2-C12-C13 5°; C2-C12-C13-C14 -179°; hydrogen bond O5-H···O1 1.63 Å,0.048
5,O1-C2-C3-C4 0°; C3-C4-O5-H17 0°; C3-C4-C6-C7 18°; O1-C2-C12-C13 64°; C2-C12-C13-C14 66°; hydrogen bond O5-H···O1 1.60 Å,0.052